**Conformers (computed, gas phase, atoms numbered as in the SMILES, hydrogens last, machine-learned potential, ±0.1 kcal/mol)**

**CC(=O)O[C@H]1C(=O)NC(=O)[C@@H]1OC(F)(F)F**

conformer: shape | energy above the lowest (kcal/mol)
1: C1-C2-O4-C5 177°; C2-O4-C5-C6 -55°; C9-C11-O12-C13 123°; C11-O12-C13-F14 179° | 0.00
2: C1-C2-O4-C5 177°; C2-O4-C5-C6 -55°; C9-C11-O12-C13 152°; C11-O12-C13-F14 179° | 0.00
3: C1-C2-O4-C5 175°; C2-O4-C5-C6 -54°; C9-C11-O12-C13 118°; C11-O12-C13-F14 62° | 0.02
4: C1-C2-O4-C5 176°; C2-O4-C5-C6 -53°; C9-C11-O12-C13 -44°; C11-O12-C13-F14 -140° | 2.93
5: C1-C2-O4-C5 -178°; C2-O4-C5-C6 168°; C9-C11-O12-C13 161°; C11-O12-C13-F14 -167° | 4.14

**CC(=O)O[C@H]1C(=O)NC(=O)[C@H]1P(C)C**

1: C1-C2-O4-C5 176°; C2-O4-C5-C6 165°; C9-C11-P12-C13 -61° | 0.00
2: C1-C2-O4-C5 -174°; C2-O4-C5-C6 145°; C9-C11-P12-C13 -66° | 2.57
3: C1-C2-O4-C5 -178°; C2-O4-C5-C6 -49°; C9-C11-P12-C13 -67° | 3.00